Isomers, calculated (isolated molecules, 298.15 K):

C6H3F5S (±2 kJ/mol):

{"isomer": "FC(F)c1cscc1C(F)(F)F", "enthalpy_above_the_lowest_of_these_kj_per_mol": 0.0}
{"isomer": "FC(F)c1csc(C(F)(F)F)c1", "enthalpy_above_the_lowest_of_these_kj_per_mol": 4.5}

C8H11ClO2 (±2 kJ/mol):

{"isomer": "C=C(C)C(=O)CCC(=O)CCl", "enthalpy_above_the_lowest_of_these_kj_per_mol": 0.0}
{"isomer": "C=CCC(=O)CCC(=O)CCl", "enthalpy_above_the_lowest_of_these_kj_per_mol": 19.9}
{"isomer": "O=C(CCl)CCC(=O)C1CC1", "enthalpy_above_the_lowest_of_these_kj_per_mol": 29.8}
{"isomer": "O=C(CCl)CC(=O)C1CCC1", "enthalpy_above_the_lowest_of_these_kj_per_mol": 44.4}
{"isomer": "C=C/C=C(\\CCO)C(=O)CCl", "enthalpy_above_the_lowest_of_these_kj_per_mol": 73.7}

C10H14N2O2 (±1 kJ/mol):

{"isomer": "CC(C)(C)Oc1cnccc1/C=N/O", "enthalpy_above_the_lowest_of_these_kj_per_mol": 0.0}
{"isomer": "CC(C)(C)Oc1cnccc1/C=N\\O", "enthalpy_above_the_lowest_of_these_kj_per_mol": 9.3}

C10H18N2OS (±3 kJ/mol):

{"isomer": "CC(=O)N[C@]12CCCS[C@@H]1CCNC2", "enthalpy_above_the_lowest_of_these_kj_per_mol": 0.0}
{"isomer": "CC(=O)N[C@]12CCCS[C@@H]1CNCC2", "enthalpy_above_the_lowest_of_these_kj_per_mol": 2.2}
{"isomer": "NC(=O)[C@H]1CC[C@H]2NCC[C@@H]2CCS1", "enthalpy_above_the_lowest_of_these_kj_per_mol": 42.0}
{"isomer": "CC(=O)N[C@H]1C[C@@H]2CS[C@]2(C)N(C)C1", "enthalpy_above_the_lowest_of_these_kj_per_mol": 68.7}
{"isomer": "C1CC[C@]23SCN[C@H]2OCC[C@H]3NC1", "enthalpy_above_the_lowest_of_these_kj_per_mol": 130.0}

C8H14N6O3S (±1.2 kJ/mol):

{"isomer": "NN[C@](O)(c1nncn1C(N)=O)[C@@H]1COCSC1", "enthalpy_above_the_lowest_of_these_kj_per_mol": 0.0}
{"isomer": "NN[C@](O)(c1nncn1C(N)=O)[C@H]1COCSC1", "enthalpy_above_the_lowest_of_these_kj_per_mol": 16.9}

C13H11ClF3NO2 (±1.3 kJ/mol):

{"isomer": "CC(=O)c1cccc(/N=C(\\Cl)[C@H]2C[C@@H]2OC(F)(F)F)c1", "enthalpy_above_the_lowest_of_these_kj_per_mol": 0.0}
{"isomer": "CC(=O)c1cccc(/N=C(\\Cl)[C@H]2C[C@H]2OC(F)(F)F)c1", "enthalpy_above_the_lowest_of_these_kj_per_mol": 4.1}
{"isomer": "CC(=O)c1cccc(/N=C(/Cl)[C@H]2C[C@H]2OC(F)(F)F)c1", "enthalpy_above_the_lowest_of_these_kj_per_mol": 20.4}
{"isomer": "CC(=O)c1cccc(/N=C(/Cl)[C@H]2C[C@@H]2OC(F)(F)F)c1", "enthalpy_above_the_lowest_of_these_kj_per_mol": 20.7}

C6H5FN4O3 (±1 kJ/mol):

{"isomer": "O/N=C\\O/N=C/c1nnc(O)cc1F", "enthalpy_above_the_lowest_of_these_kj_per_mol": 0.0}
{"isomer": "O/N=C/O/N=C/c1nnc(O)cc1F", "enthalpy_above_the_lowest_of_these_kj_per_mol": 8.1}
{"isomer": "O/N=C\\O/N=C\\c1nnc(O)cc1F", "enthalpy_above_the_lowest_of_these_kj_per_mol": 8.9}
{"isomer": "O/N=C/O/N=C\\c1nnc(O)cc1F", "enthalpy_above_the_lowest_of_these_kj_per_mol": 18.4}

C10H12ClF3N4O3 (±1.3 kJ/mol):

{"isomer": "NC(=O)[C@H]1CC[C@H](OC(F)(F)F)[C@H]1[C@@H](O)c1[nH]nnc1Cl", "enthalpy_above_the_lowest_of_these_kj_per_mol": 0.0}
{"isomer": "NC(=O)[C@H]1CC[C@H](OC(F)(F)F)[C@@H]1[C@H](O)c1[nH]nnc1Cl", "enthalpy_above_the_lowest_of_these_kj_per_mol": 7.0}
{"isomer": "NC(=O)[C@H]1CC[C@@H](OC(F)(F)F)[C@H]1[C@@H](O)c1[nH]nnc1Cl", "enthalpy_above_the_lowest_of_these_kj_per_mol": 13.9}
{"isomer": "NC(=O)[C@H]1CC[C@@H](OC(F)(F)F)[C@H]1[C@H](O)c1[nH]nnc1Cl", "enthalpy_above_the_lowest_of_these_kj_per_mol": 20.7}